## Computed effects of one substituent (gas phase, 298.15 K, ±2 kJ/mol)

### Bond dissociation enthalpy

substituent	molecule	product	bond dissociation enthalpy (kJ/mol)
benzyl	CC(S)CCCc1ccccc1	CC(S)C[CH]Cc1ccccc1 + [H]	413.0
formyl	CC(S)CCC=O	CC(S)C[CH]C=O + [H]	382.6
acetyl	CC(=O)CCC(C)S	CC(=O)[CH]CC(C)S + [H]	387.5
phenyl	CC(S)CCc1ccccc1	CC(S)C[CH]c1ccccc1 + [H]	371.3
acetamido	CC(=O)NCCC(C)S	CC(=O)N[CH]CC(C)S + [H]	384.1
cyano	CC(S)CCC#N	CC(S)C[CH]C#N + [H]	391.3
carboxy	CC(S)CCC(=O)O	CC(S)C[CH]C(=O)O + [H]	396.7
cyclopropyl	CC(S)CCC1CC1	CC(S)C[CH]C1CC1 + [H]	404.7
nitro	CC(S)CC[N+](=O)[O-]	CC(S)C[CH][N+](=O)[O-] + [H]	407.7
aminomethyl	CC(S)CCCN	CC(S)C[CH]CN + [H]	413.0
acetoxy	CC(=O)OCCC(C)S	CC(=O)O[CH]CC(C)S + [H]	413.8
hydroxy	CC(S)CCO	CC(S)C[CH]O + [H]	401.0
methyl	CCCC(C)S	C[CH]CC(C)S + [H]	411.0
methoxycarbonyl	COC(=O)CCC(C)S	COC(=O)[CH]CC(C)S + [H]	396.7
methylthio	CSCCC(C)S	CS[CH]CC(C)S + [H]	386.1
ethynyl	C#CCCC(C)S	C#C[CH]CC(C)S + [H]	375.6
amino	CC(S)CCN	CC(S)C[CH]N + [H]	386.3
isopropyl	CC(C)CCC(C)S	CC(C)[CH]CC(C)S + [H]	413.8
trifluoromethyl	CC(S)CCC(F)(F)F	CC(S)C[CH]C(F)(F)F + [H]	427.5
mercapto	CC(S)CCS	CC(S)C[CH]S + [H]	396.0

substituent	molecule	product	bond dissociation enthalpy (kJ/mol)
cyclopropyl	NC(=O)c1ccc(C2CC2)cn1	NC(=O)c1ccc(C2CC2)[c]n1 + [H]	447.9
hydroxymethyl	NC(=O)c1ccc(CO)cn1	NC(=O)c1ccc(CO)[c]n1 + [H]	450.8
vinyl	C=Cc1ccc(C(N)=O)nc1	C=Cc1[c]nc(C(N)=O)cc1 + [H]	448.5
methylsulfonyl	CS(=O)(=O)c1ccc(C(N)=O)nc1	CS(=O)(=O)c1[c]nc(C(N)=O)cc1 + [H]	457.7
methylthio	CSc1ccc(C(N)=O)nc1	CSc1[c]nc(C(N)=O)cc1 + [H]	448.5
carbamoyl	NC(=O)c1ccc(C(N)=O)nc1	NC(=O)c1[c]nc(C(N)=O)cc1 + [H]	442.0
bromo	NC(=O)c1ccc(Br)cn1	NC(=O)c1ccc(Br)[c]n1 + [H]	457.9
acetamido	CC(=O)Nc1ccc(C(N)=O)nc1	CC(=O)Nc1[c]nc(C(N)=O)cc1 + [H]	446.6
tert-butyl	CC(C)(C)c1ccc(C(N)=O)nc1	CC(C)(C)c1[c]nc(C(N)=O)cc1 + [H]	444.6
nitro	NC(=O)c1ccc([N+](=O)[O-])cn1	NC(=O)c1ccc([N+](=O)[O-])[c]n1 + [H]	461.6
chloro	NC(=O)c1ccc(Cl)cn1	NC(=O)c1ccc(Cl)[c]n1 + [H]	458.1
dimethylamino	CN(C)c1ccc(C(N)=O)nc1	CN(C)c1[c]nc(C(N)=O)cc1 + [H]	440.3
ethynyl	C#Cc1ccc(C(N)=O)nc1	C#Cc1[c]nc(C(N)=O)cc1 + [H]	456.6
benzyl	NC(=O)c1ccc(Cc2ccccc2)cn1	NC(=O)c1ccc(Cc2ccccc2)[c]n1 + [H]	451.3
mercapto	NC(=O)c1ccc(S)cn1	NC(=O)c1ccc(S)[c]n1 + [H]	451.6
hydroxy	NC(=O)c1ccc(O)cn1	NC(=O)c1ccc(O)[c]n1 + [H]	448.1
isopropyl	CC(C)c1ccc(C(N)=O)nc1	CC(C)c1[c]nc(C(N)=O)cc1 + [H]	448.7
H	NC(=O)c1ccccn1	NC(=O)c1ccc[c]n1 + [H]	452.6
acetoxy	CC(=O)Oc1ccc(C(N)=O)nc1	CC(=O)Oc1[c]nc(C(N)=O)cc1 + [H]	454.9
trifluoromethyl	NC(=O)c1ccc(C(F)(F)F)cn1	NC(=O)c1ccc(C(F)(F)F)[c]n1 + [H]	456.0

### Deprotonation enthalpy

substituent	molecule	product	deprotonation enthalpy (kJ/mol)
H	CC(O)CN	CC(O)C[NH-]	1606.4
4-nitrophenyl	NCC(O)Cc1ccc([N+](=O)[O-])cc1	[NH-]CC(O)Cc1ccc([N+](=O)[O-])cc1	1559.1
amino	NCC(O)CN	[NH-]CC(O)CN	1597.7
4-methylphenyl	Cc1ccc(CC(O)CN)cc1	Cc1ccc(CC(O)C[NH-])cc1	1595.4
vinyl	C=CCC(O)CN	C=CCC(O)C[NH-]	1593.9
chloro	NCC(O)CCl	[NH-]CC(O)CCl	1580.8
propargyl	C#CCCC(O)CN	C#CCCC(O)C[NH-]	1590.7
ethyl	CCCC(O)CN	CCCC(O)C[NH-]	1601.0